Relaxed molecules: calculated positions (Å); atoms in no particular order

atom	x (Å)	y (Å)	z (Å)
H1	-1.87	-2.90	-2.06
H2	0.19	-1.63	-2.70
H3	-0.85	0.40	-0.63
H4	-0.71	0.76	-2.37
C5	1.09	0.77	0.97
H6	0.31	2.88	3.27
C7	-1.59	-2.04	-1.48
C8	0.59	1.26	1.96
H9	-2.39	-1.53	-0.95
O10	1.06	0.61	-1.43
C11	-0.28	0.18	-1.55
O12	-0.37	-2.18	-0.74
C13	-0.40	-1.28	-1.86
H14	1.65	-0.92	-0.15
C15	-0.01	1.85	3.15
H16	-1.10	1.83	3.07
C17	1.68	0.17	-0.23
H18	0.27	1.29	4.04
H19	2.72	0.48	-0.32

SMILES: CC#CCOC[C@@H]1CO1

atom	x (Å)	y (Å)	z (Å)
C1	-0.96	-3.20	0.58
H2	1.47	4.18	-0.48
H3	-3.77	-3.07	2.11
H4	-0.39	3.18	0.79
H5	0.75	3.62	-1.99
H6	1.64	0.86	1.19
O7	-0.04	-0.68	0.86
C8	0.93	0.97	-1.50
H9	2.95	1.58	0.24
C10	0.55	-0.32	-1.44
C11	0.96	2.08	-0.47
C12	-2.75	-3.42	2.05
H13	-1.23	-2.42	-1.40
O14	-2.23	-2.87	0.83
H15	-2.17	-3.05	2.89
C16	1.95	1.74	0.65
C17	-0.44	2.33	0.10
C18	1.43	3.35	-1.18
C19	-0.45	-2.49	-0.64
H20	-0.80	1.47	0.65
H21	1.28	1.27	-2.49
H22	-1.14	2.57	-0.69
H23	2.01	2.59	1.34
H24	0.39	-3.05	-1.06
H25	0.62	-0.90	-2.35
H26	-2.71	-4.50	2.03
O27	-0.30	-3.95	1.26
H28	2.43	3.22	-1.61
C29	0.02	-1.08	-0.28

SMILES: COC(=O)CC(=O)/C=C\C(C)(C)C

atom	x (Å)	y (Å)	z (Å)
C1	0.54	2.09	2.10
H2	1.51	-2.86	-0.54
C3	-0.72	-1.18	1.19
H4	0.58	2.63	3.03
H5	2.08	3.61	-2.07
C6	1.20	2.40	-0.38
H7	-0.12	-1.77	1.90
C8	1.82	3.51	-1.03
C9	-0.01	0.86	2.12
H10	-1.71	-1.05	1.63
H11	-1.04	-4.31	0.41
O12	-0.11	0.11	1.00
C13	-1.63	-3.68	-0.25
H14	1.41	-1.23	-1.22
C15	-1.85	-0.93	-1.61
Si16	-0.82	-2.01	-0.50
C17	0.91	-2.20	-1.17
H18	0.89	-2.63	-2.18
H19	-2.63	-3.58	0.17
H20	2.44	5.43	-0.07
H21	-1.73	-4.20	-1.20
O22	1.57	4.00	1.14
H23	-2.87	-0.83	-1.24
H24	0.89	1.47	-0.82
H25	-0.39	0.42	3.03
C26	2.02	4.45	-0.07
H27	-1.42	0.07	-1.67
C28	1.07	2.74	0.93
H29	-1.90	-1.33	-2.62

SMILES: C[Si](C)(C)CO/C=C\c1ccco1

atom	x (Å)	y (Å)	z (Å)
C1	-0.07	-1.18	-1.07
C2	2.54	-1.09	-1.33
O3	3.60	-0.61	-1.03
H4	1.23	0.50	-0.86
C5	1.26	-0.57	-0.68
H6	-2.04	2.88	1.66
S7	-0.27	1.30	1.24
C8	-1.30	-0.68	-0.45
C9	-1.46	0.30	0.47
O10	2.43	-2.07	-2.22
H11	1.48	-2.30	-2.30
H12	1.39	-0.67	0.40
C13	-1.36	2.30	2.27
H14	-2.47	0.51	0.79
H15	-0.71	2.98	2.82
O16	-0.15	-2.08	-1.89
H17	-1.91	1.68	2.97
H18	-2.19	-1.18	-0.80

SMILES: CS/C=C\C(=O)CC(=O)O

atom	x (Å)	y (Å)	z (Å)
C1	-0.41	-1.28	0.84
H2	-1.10	-1.89	1.43
H3	-3.21	-1.70	0.63
C4	3.27	1.28	-1.30
H5	3.73	0.29	-1.28
N6	-2.26	0.04	-0.12
H7	3.95	1.98	-0.83
C8	1.98	1.27	-0.61
C9	-2.96	-1.22	-0.33
H10	1.37	-0.58	1.12
C11	-1.11	0.00	0.42
H12	-3.89	-1.03	-0.86
H13	-0.18	-1.86	-0.06
C14	-0.38	1.30	0.64
H15	-0.22	1.44	1.71
O16	0.73	-1.08	1.64
H17	-1.02	2.10	0.27
C18	0.92	1.31	-0.04
H19	-2.37	-1.93	-0.91
H20	3.14	1.57	-2.34

SMILES: CC#CC/C(CO)=N/C

atom	x (Å)	y (Å)	z (Å)
O1	-2.06	0.96	-1.26
C2	0.86	-0.30	2.38
O3	1.33	-0.47	3.48
H4	1.35	-0.68	1.47
O5	-0.33	0.25	0.05
C6	-0.99	0.45	-1.13
N7	1.92	-1.50	-1.58
C8	-0.14	-0.05	-2.28
C9	-0.42	0.45	2.24
H10	-0.79	-0.61	-2.95
H11	-0.89	0.80	3.15
H12	0.20	0.83	-2.83
N13	-1.05	0.74	1.16
C14	1.01	-0.86	-1.89

SMILES: N#CCC(=O)O/N=C\C=O